**Geometry, calculated (gas phase, Å, at the energy minimum)**

28
C10H17N
H 1.273 -2.278 -0.275
C 1.171 -0.338 1.600
H -0.021 1.401 -2.509
H -1.658 -1.132 1.494
C -1.003 0.932 1.393
C -1.847 0.461 -1.617
H 1.524 0.107 2.533
H -0.987 0.986 2.482
C 0.092 0.219 -0.623
H 2.849 -1.688 1.393
H 0.902 -0.992 -2.207
H 3.062 -0.146 0.578
N 1.912 -1.513 -0.460
H -2.012 -0.011 -2.584
H -1.424 1.869 1.026
H 2.001 0.223 -1.576
C 1.246 -0.516 -1.285
H 0.502 -1.158 1.878
C -1.297 -0.508 -0.545
C -1.826 -0.255 0.868
C 0.392 0.707 0.797
H -0.646 2.266 -1.099
H -2.898 -0.054 0.876
C 2.332 -0.926 0.809
H 0.973 1.634 0.761
H -2.756 0.990 -1.331
H -1.317 -1.563 -0.819
C -0.540 1.283 -1.557
SMILES: C1C[C@@H]2CC[C@H]3CC[C@@]23CN1

28
C10H17N
H 1.492 1.913 -1.895
H -0.117 2.141 1.636
C 0.509 0.212 1.557
H -1.925 0.892 1.543
H -2.433 0.490 -0.119
C -0.877 -1.474 -0.114
C 0.208 -2.219 -0.880
C 0.805 1.647 -1.089
H -0.130 -3.091 -1.437
H 1.315 3.267 0.301
C 0.571 -1.019 -1.829
C 0.702 0.160 -0.841
C -0.299 -0.136 0.297
H 2.432 1.913 0.276
N 0.764 1.665 1.488
H 1.667 -0.085 -0.378
H 1.069 -2.496 -0.269
H -0.171 2.085 -1.314
H 1.502 -1.179 -2.374
H -2.896 -1.801 0.872
H 1.465 -0.311 1.601
C -1.788 0.203 0.709
H -0.230 -0.894 -2.560
C -1.923 -1.338 1.019
H -1.545 -1.567 2.013
H -1.520 -1.181 -0.957
C 1.372 2.180 0.252
H -0.019 0.024 2.492
SMILES: C1C[C@@H]2CC[C@H]3CC[C@]23CN1

22
C6H8N2O4S2
C 1.084 0.339 0.619
O -2.872 1.741 -2.172
C -0.086 -0.234 1.092
H -3.959 0.379 0.027
C -1.109 0.374 -0.817
S -2.568 0.378 -1.874
H -0.125 -0.694 2.070
N -1.208 -0.221 0.363
H -3.578 -1.280 -0.534
H 2.865 -1.954 1.135
H 1.926 1.456 -1.028
N -0.056 0.972 -1.364
S 2.552 0.335 1.602
O 3.283 1.520 1.273
O 2.154 0.052 2.946
C 3.452 -1.052 0.988
H 4.367 -1.092 1.576
H -4.722 -0.258 -1.459
H 3.684 -0.892 -0.062
C -3.832 -0.269 -0.833
C 1.052 0.957 -0.628
O -2.306 -0.560 -2.920
SMILES: CS(=O)(=O)c1cnc(S(C)(=O)=O)nc1

41
C16H22N2O
H -0.389 -3.748 -0.143
N 1.616 -3.060 -0.271
H -2.939 1.099 -2.226
H -0.844 3.270 0.674
H -1.518 4.544 -2.096
H 1.798 -5.058 1.526
C 1.164 -0.250 2.106
H -1.395 5.445 -0.518
C 1.401 -0.672 -0.592
O -3.459 2.839 -1.296
H 0.812 -4.892 -0.748
C 1.305 1.792 -1.097
H 1.362 -2.239 3.508
H -3.363 4.078 0.361
C 0.420 -3.726 2.479
H 0.104 2.702 -2.632
C 1.274 -1.563 1.647
H -1.324 1.119 -0.457
H -0.026 0.951 -2.569
H -0.606 -3.364 2.321
H 1.071 -0.084 3.172
C -1.239 1.978 -1.127
C 1.397 -1.777 0.261
H 0.443 -4.239 3.440
C -2.752 3.701 -0.443
H 1.405 2.726 -0.542
H 1.787 -2.986 -1.262
C 0.639 -4.113 -0.006
C 0.776 -4.708 1.381
H 0.103 -5.565 1.455
H 1.494 -0.853 -1.658
H -2.253 2.558 -2.956
H 2.171 1.725 -1.760
C 0.035 1.850 -1.949
C -1.345 3.230 -0.281
C 1.317 0.639 -0.130
C -2.495 2.068 -2.008
H 1.127 1.841 1.640
N 1.366 -2.618 2.574
C 1.199 0.837 1.242
C -1.638 4.522 -1.022
SMILES: c1cc2c(cc1CC[C@@H]1CO[C@@H]3C[C@H]13)NCCCN2

31
C13H14O4
C 0.585 0.808 -1.393
O 0.655 5.181 0.145
O -2.090 -4.355 0.007
C -1.554 -4.071 1.040
H 1.734 5.548 1.880
H 0.721 3.429 -1.615
C 0.286 3.918 0.413
C -1.931 -4.572 2.400
C 1.098 -1.450 -2.252
H -2.751 -5.274 2.309
H 1.532 -0.978 -3.124
C -0.004 -2.656 -0.039
H -1.072 -5.049 2.866
H 1.197 1.179 -2.209
O -0.496 -3.218 1.137
C 0.006 -1.279 -0.120
C -0.016 3.163 -0.859
H -0.708 1.355 0.177
H 1.186 6.958 0.930
H 0.033 6.034 1.934
O 0.189 3.475 1.528
H 1.498 -3.440 -2.947
C 1.079 -2.838 -2.153
C 0.918 5.978 1.305
H -0.979 3.543 -1.214
H 0.500 -4.532 -0.951
C -0.080 1.688 -0.640
H -2.223 -3.732 3.028
C 0.558 -0.652 -1.243
C 0.527 -3.457 -1.042
H -0.398 -0.706 0.703
SMILES: COC(=O)C/C=C/c1cccc(OC(C)=O)c1

31
C13H14O4
H -0.904 2.577 1.991
H 0.752 -0.537 0.404
C 0.998 -0.531 -1.728
C -0.953 0.467 2.141
C 1.125 1.899 1.930
H -2.639 -3.093 -1.300
H 1.358 2.293 2.911
C -1.637 -3.062 -1.712
H 2.928 1.600 -3.482
C -0.329 1.734 1.608
C -1.012 -1.738 -1.398
H 3.145 1.902 1.416
C 2.140 1.655 1.093
H 1.436 -0.368 -3.812
O -1.518 -0.856 -0.759
C 2.631 1.663 -1.359
H -4.025 -0.372 2.529
O 0.230 -1.671 -1.950
H -1.666 -3.210 -2.789
O -0.359 -0.538 2.441
C -2.972 -0.628 2.518
H -0.490 1.704 0.528
H -2.654 -0.997 3.489
H -2.768 -1.378 1.758
C 2.438 1.144 -2.633
C 1.198 -0.045 -0.446
O -2.286 0.584 2.194
H -1.030 -3.857 -1.283
C 1.606 0.046 -2.829
H 3.263 2.529 -1.216
C 1.994 1.085 -0.258
SMILES: COC(=O)C/C=C\c1cccc(OC(C)=O)c1